## Computed tautomers (isolated molecules, 298.15 K, machine-learned potential, ±2 kJ/mol)

| tautomer A | tautomer B | ΔH (A to B) (kJ/mol) | ΔG (A to B) (kJ/mol) | B at equilibrium (%) |
| --- | --- | --- | --- | --- |
| C=C(O)OC(CCCO)[N+](=O)[O-] | CC(=O)OC(CCCO)[N+](=O)[O-] | -113 | -110 | >99 |
| C=C(O)OC(CCCO)=[N+]([O-])O | CC(=O)OC(CCCO)[N+](=O)[O-] | -158 | -165 | >99 |
| CC(=O)OC(CCCO)=[N+]([O-])O | CC(=O)OC(CCCO)[N+](=O)[O-] | -65 | -64 | >99 |